Enthalpies of isomers, computed (gas phase, 298.15 K)

C11H14BF3N4O2S (±0.014 eV)

isomer: ΔH relative to the lowest isomer listed (eV)
NN[C@H]1SCCN1B(O/C=N/c1ccccc1)OC(F)(F)F: 0.000
NN[C@H]1SCCN1B(O/C=N\c1ccccc1)OC(F)(F)F: 0.082

C14H17NO4S (±0.013 eV)

CS(=O)(=O)c1cccc(/C=N/O)c1O[C@]12CCC[C@H]1C2: 0.000
CS(=O)(=O)c1cccc(/C=N\O)c1O[C@]12CCC[C@H]1C2: 0.061

C12H13ClO (±0.01 eV)

C=C[C@H](O/C=C\Cl)c1ccc(C)cc1: 0.000
C=C[C@H](O/C=C/Cl)c1ccc(C)cc1: 0.035

C5H6O3 (±0.008 eV)

O=C/C=C/C(=O)CO: 0.000
O=C/C=C\C(=O)CO: 0.110

C12H17F3O2 (±0.03 eV)

O=C(OCC(F)(F)F)[C@H]1CCC[C@H]2CCC[C@@H]21: 0.000
O=C[C@]12CCCC[C@@H]1[C@@H](OC(F)(F)F)CCC2: 0.199

C7H9BrClF2NO2 (±0.01 eV)

N[C@]1(OCBr)C[C@@H](C(F)F)[C@@H]1C(=O)Cl: 0.000
N[C@]1(OCBr)C[C@H](C(F)F)[C@H]1C(=O)Cl: 0.073
N[C@]1(OCBr)C[C@H](C(F)F)[C@@H]1C(=O)Cl: 0.119
N[C@]1(OCBr)C[C@@H](C(F)F)[C@H]1C(=O)Cl: 0.167

C9H16N2O2 (±0.01 eV)

CC(=O)N[C@H]1CCCC[C@@H]1C(N)=O: 0.000
CC(=O)N[C@H]1CCCC[C@H]1C(N)=O: 0.073

C6H10O4S (±0.009 eV)

CO/C=C/[C@H](C=O)S(C)(=O)=O: 0.000
CO/C=C\[C@H](C=O)S(C)(=O)=O: 0.048